Conformers, calculated (isolated molecules, atoms numbered as in the SMILES, hydrogens last, from a machine-learned potential, ±0.1 kcal/mol)

**O=C(Nc1cncnc1)/C(=N/C1CCC1)n1nccn1**

| conformer | shape | relative energy (kcal/mol) |
| --- | --- | --- |
| 1 | O1-C2-N3-C4 3°; C2-N3-C4-C5 -6°; O1-C2-C10-N11 -164°; C10-N11-C12-C13 52°; C2-C10-N16-N17 56° | 0.00 |
| 2 | O1-C2-N3-C4 2°; C2-N3-C4-C5 -5°; O1-C2-C10-N11 -163°; C10-N11-C12-C13 -104°; C2-C10-N16-N17 -126° | 0.17 |

**CCOC(=O)n1cc(N(C)c2nnno2)nn1**

| conformer | shape | relative energy (kcal/mol) |
| --- | --- | --- |
| 1 | C1-C2-O3-C4 -180°; C2-O3-C4-O5 0°; O3-C4-N6-C7 -179°; C7-C8-N9-C10 179°; C8-N9-C11-N12 -5° | 0.00 |
| 2 | C1-C2-O3-C4 -82°; C2-O3-C4-O5 -2°; O3-C4-N6-C7 179°; C7-C8-N9-C10 179°; C8-N9-C11-N12 -5° | 0.07 |
| 3 | C1-C2-O3-C4 -180°; C2-O3-C4-O5 0°; O3-C4-N6-C7 179°; C7-C8-N9-C10 179°; C8-N9-C11-N12 -179° | 0.43 |
| 4 | C1-C2-O3-C4 178°; C2-O3-C4-O5 0°; O3-C4-N6-C7 -1°; C7-C8-N9-C10 178°; C8-N9-C11-N12 -2° | 0.70 |
| 5 | C1-C2-O3-C4 -82°; C2-O3-C4-O5 -1°; O3-C4-N6-C7 0°; C7-C8-N9-C10 179°; C8-N9-C11-N12 -5° | 0.83 |

**COC(=O)/C=C\OCCC(C)=O**

| conformer | shape | relative energy (kcal/mol) |
| --- | --- | --- |
| 1 | C1-O2-C3-O4 -1°; O2-C3-C5-C6 179°; C5-C6-O7-C8 176°; C6-O7-C8-C9 -177°; O7-C8-C9-C10 61° | 0.00 |
| 2 | C1-O2-C3-O4 0°; O2-C3-C5-C6 180°; C5-C6-O7-C8 178°; C6-O7-C8-C9 178°; O7-C8-C9-C10 180° | 1.19 |
| 3 | C1-O2-C3-O4 0°; O2-C3-C5-C6 177°; C5-C6-O7-C8 168°; C6-O7-C8-C9 -85°; O7-C8-C9-C10 -179° | 1.89 |

**CC(C)(C)[C@]1(C[N+](=O)[O-])OCCC(F)(F)[C@H]1C(F)(F)F**

| conformer | shape | relative energy (kcal/mol) |
| --- | --- | --- |
| 1 | C1-C2-C5-C6 -166°; C2-C5-C6-N7 -83°; C5-C6-N7-O8 -79°; C13-C16-C17-F18 -38° | 0.00 |
| 2 | C1-C2-C5-C6 98°; C2-C5-C6-N7 -81°; C5-C6-N7-O8 -106°; C13-C16-C17-F18 -74° | 2.46 |
| 3 | C1-C2-C5-C6 -71°; C2-C5-C6-N7 176°; C5-C6-N7-O8 31°; C13-C16-C17-F18 -65° | 2.77 |
| 4 | C1-C2-C5-C6 42°; C2-C5-C6-N7 67°; C5-C6-N7-O8 107°; C13-C16-C17-F18 -102°; C2 on C5 equatorial; C6 on C5 axial; F14 on C13 axial; F15 on C13 equatorial; C17 on C16 equatorial | 3.31 |

**CC(C)(C)[C@]1(C[N+](=O)[O-])OCCC(F)(F)[C@@H]1C(F)(F)F**

| conformer | shape | relative energy (kcal/mol) |
| --- | --- | --- |
| 1 | C1-C2-C5-C6 70°; C2-C5-C6-N7 -154°; C5-C6-N7-O8 -73°; C13-C16-C17-F18 -67° | 0.00 |
| 2 | C1-C2-C5-C6 -173°; C2-C5-C6-N7 173°; C5-C6-N7-O8 -133°; C13-C16-C17-F18 -66° | 2.46 |
| 3 | C1-C2-C5-C6 -74°; C2-C5-C6-N7 59°; C5-C6-N7-O8 -122°; C13-C16-C17-F18 179°; C2 on C5 equatorial; C6 on C5 axial; F14 on C13 equatorial; F15 on C13 axial; C17 on C16 axial | 2.61 |
| 4 | C1-C2-C5-C6 -46°; C2-C5-C6-N7 -60°; C5-C6-N7-O8 -76°; C13-C16-C17-F18 53° | 4.33 |

**C=C(F)CO/C=C/NC(C)=O**

| conformer | shape | relative energy (kcal/mol) |
| --- | --- | --- |
| 1 | C1-C2-C4-O5 0°; C2-C4-O5-C6 -180°; C4-O5-C6-C7 0°; C6-C7-N8-C9 179°; C7-N8-C9-C10 -178° | 0.00 |
| 2 | C1-C2-C4-O5 -125°; C2-C4-O5-C6 76°; C4-O5-C6-C7 1°; C6-C7-N8-C9 179°; C7-N8-C9-C10 -178° | 0.68 |
| 3 | C1-C2-C4-O5 1°; C2-C4-O5-C6 80°; C4-O5-C6-C7 -163°; C6-C7-N8-C9 0°; C7-N8-C9-C10 178° | 1.09 |
| 4 | C1-C2-C4-O5 1°; C2-C4-O5-C6 178°; C4-O5-C6-C7 2°; C6-C7-N8-C9 4°; C7-N8-C9-C10 176° | 1.17 |